## Tautomers (computed, gas phase, 298.15 K, from a machine-learned potential, ±3 kJ/mol)

tautomer A,tautomer B,ΔH (A to B) (kJ/mol),ΔG (A to B) (kJ/mol),B at equilibrium (%)
OC(OCc1ccccc1)=C(O)c1ccccc1,O=C(OCc1ccccc1)C(O)c1ccccc1,-101.2,-100.2,>99
O=C(c1ccccc1)C(O)OCc1ccccc1,O=C(OCc1ccccc1)C(O)c1ccccc1,-46.9,-46.6,>99